# Conformers, calculated (isolated molecules, atoms numbered as in the SMILES, hydrogens last, machine-learned potential, ±0.4 kJ/mol)

## C[C@@H]1CO[C@@H](CCO)[C@H]1[C@](C)(C(N)=O)[C@]12CCS[C@H]1CCS2

conformer,shape,ΔE (kJ/mol)
1,O4-C5-C6-C7 -59°; C5-C6-C7-O8 71°; C6-C7-O8-H34 -48°; C5-C9-C10-C11 95°; C9-C10-C12-N13 -47°; hydrogen bond O8-H···O4 1.96 Å,0.00
2,O4-C5-C6-C7 -60°; C5-C6-C7-O8 73°; C6-C7-O8-H34 -50°; C5-C9-C10-C11 83°; C9-C10-C12-N13 139°; hydrogen bond O8-H···O4 1.96 Å,5.46
3,O4-C5-C6-C7 -63°; C5-C6-C7-O8 -178°; C6-C7-O8-H34 -175°; C5-C9-C10-C11 73°; C9-C10-C12-N13 146°,11.60
4,O4-C5-C6-C7 -60°; C5-C6-C7-O8 70°; C6-C7-O8-H34 -50°; C5-C9-C10-C11 91°; C9-C10-C12-N13 -61°; hydrogen bond O8-H···O4 1.97 Å,17.95
5,O4-C5-C6-C7 -95°; C5-C6-C7-O8 -68°; C6-C7-O8-H34 -49°; C5-C9-C10-C11 80°; C9-C10-C12-N13 -61°; hydrogen bond O8-H···O14 2.18 Å,18.00

## CP(C)[C@@H]1C=C1CC#N

conformer,shape,ΔE (kJ/mol)
1,C1-P2-C4-C5 163°; C5-C6-C7-C8 3°,0.00
2,C1-P2-C4-C5 165°; C5-C6-C7-C8 134°,1.10
3,C1-P2-C4-C5 140°; C5-C6-C7-C8 -2°,3.57

## CC(=O)[C@@H]1CCC[C@H](Nc2ccnnc2)C[C@@H]1[Si](C)(C)C

conformer,shape,ΔE (kJ/mol)
1,C1-C2-C4-C5 -82°; C7-C8-N9-C10 165°; C8-N9-C10-C11 -18°; C16-C17-Si18-C19 77°,0.00
2,C1-C2-C4-C5 -56°; C7-C8-N9-C10 156°; C8-N9-C10-C11 9°; C16-C17-Si18-C19 -34°,1.18
3,C1-C2-C4-C5 -76°; C7-C8-N9-C10 170°; C8-N9-C10-C11 166°; C16-C17-Si18-C19 -34°,3.45
4,C1-C2-C4-C5 -57°; C7-C8-N9-C10 64°; C8-N9-C10-C11 -166°; C16-C17-Si18-C19 -156°,6.08
5,C1-C2-C4-C5 -44°; C7-C8-N9-C10 68°; C8-N9-C10-C11 10°; C16-C17-Si18-C19 -36°,7.96